Conformers (computed, isolated molecules, atoms numbered as in the SMILES, hydrogens last, machine-learned potential, ±0.4 kJ/mol)

**CN[C@@]12C[C@@H](C=O)C[C@]1([C@H](OC1CC1)C(=O)OC)O2**

| conformer | shape | ΔE (kJ/mol) |
| --- | --- | --- |
| 1 | C1-N2-C3-C4 63°; C4-C5-C6-O7 117°; C8-C9-C10-O11 -28°; C9-C10-O11-C12 168°; C10-O11-C12-C13 -79°; hydrogen bond N2-H···O16 2.03 Å | 0.00 |
| 2 | C1-N2-C3-C4 64°; C4-C5-C6-O7 2°; C8-C9-C10-O11 172°; C9-C10-O11-C12 164°; C10-O11-C12-C13 87°; hydrogen bond N2-H···O11 2.06 Å | 4.98 |
| 3 | C1-N2-C3-C4 65°; C4-C5-C6-O7 -122°; C8-C9-C10-O11 169°; C9-C10-O11-C12 162°; C10-O11-C12-C13 87°; hydrogen bond N2-H···O11 2.04 Å | 6.29 |
| 4 | C1-N2-C3-C4 65°; C4-C5-C6-O7 -120°; C8-C9-C10-O11 49°; C9-C10-O11-C12 169°; C10-O11-C12-C13 158° | 6.56 |
| 5 | C1-N2-C3-C4 -52°; C4-C5-C6-O7 119°; C8-C9-C10-O11 67°; C9-C10-O11-C12 167°; C10-O11-C12-C13 -144° | 9.74 |

**CC(=O)N[C@@H]1NC(=O)[C@@H]1OC(C)=O**

| conformer | shape | ΔE (kJ/mol) |
| --- | --- | --- |
| 1 | C1-C2-N4-C5 179°; C2-N4-C5-N6 -126°; C7-C9-O10-C11 -38°; C9-O10-C11-C12 172°; hydrogen bond N4-H···O13 2.10 Å | 0.00 |
| 2 | C1-C2-N4-C5 179°; C2-N4-C5-N6 -126°; C7-C9-O10-C11 -38°; C9-O10-C11-C12 172°; hydrogen bond N4-H···O13 2.10 Å | 0.29 |
| 3 | C1-C2-N4-C5 178°; C2-N4-C5-N6 -76°; C7-C9-O10-C11 163°; C9-O10-C11-C12 -176° | 1.11 |

**CC(=O)N[C@@H]1NC(=O)[C@H]1OC(C)=O**

| conformer | shape | ΔE (kJ/mol) |
| --- | --- | --- |
| 1 | C1-C2-N4-C5 -171°; C2-N4-C5-N6 -63°; C7-C9-O10-C11 172°; C9-O10-C11-C12 177° | 0.00 |
| 2 | C1-C2-N4-C5 -170°; C2-N4-C5-N6 -65°; C7-C9-O10-C11 172°; C9-O10-C11-C12 177° | 0.17 |
| 3 | C1-C2-N4-C5 -174°; C2-N4-C5-N6 -62°; C7-C9-O10-C11 171°; C9-O10-C11-C12 178° | 0.21 |
| 4 | C1-C2-N4-C5 177°; C2-N4-C5-N6 -135°; C7-C9-O10-C11 45°; C9-O10-C11-C12 -177° | 10.82 |
| 5 | C1-C2-N4-C5 -173°; C2-N4-C5-N6 58°; C7-C9-O10-C11 45°; C9-O10-C11-C12 -174° | 16.58 |

**O=CN(COC(F)(F)F)CC1CCC1**

| conformer | shape | ΔE (kJ/mol) |
| --- | --- | --- |
| 1 | O1-C2-N3-C4 -179°; C2-N3-C4-O5 101°; N3-C4-O5-C6 148°; C4-O5-C6-F7 176°; C2-N3-C10-C11 94° | 0.00 |
| 2 | O1-C2-N3-C4 -176°; C2-N3-C4-O5 96°; N3-C4-O5-C6 167°; C4-O5-C6-F7 57°; C2-N3-C10-C11 102° | 0.05 |
| 3 | O1-C2-N3-C4 -176°; C2-N3-C4-O5 92°; N3-C4-O5-C6 174°; C4-O5-C6-F7 178°; C2-N3-C10-C11 -101° | 0.15 |
| 4 | O1-C2-N3-C4 -176°; C2-N3-C4-O5 93°; N3-C4-O5-C6 179°; C4-O5-C6-F7 -59°; C2-N3-C10-C11 -97° | 0.28 |
| 5 | O1-C2-N3-C4 175°; C2-N3-C4-O5 -93°; N3-C4-O5-C6 -164°; C4-O5-C6-F7 -177°; C2-N3-C10-C11 82° | 0.73 |

**c1ccc(/N=N/c2ccc3ccccc3c2)cc1**

| conformer | shape | ΔE (kJ/mol) |
| --- | --- | --- |
| 1 | C3-C4-N5-N6 174°; N5-N6-C7-C8 -2° | 0.00 |
| 2 | C3-C4-N5-N6 4°; N5-N6-C7-C8 -171° | 4.79 |